Heats of reaction (calculated, isolated molecules, 298.15 K, from a machine-learned potential, ±0.8 kcal/mol):

{"reaction": "CC(=O)Oc1cocc1C(=O)O + ClCl = O=C(CCl)Oc1cocc1C(=O)O + Cl", "type": "chlorination of a saturated carbon", "heat_of_reaction_kcal_per_mol": -22.7, "gibbs_energy_of_reaction_kcal_per_mol": -21.9}